# Acidities of methylsulfinylcyclopentane (CS(=O)C1CCCC1) (calculated, gas phase, 298.15 K, ±0.5 kcal/mol)

ion formed: atom, deprotonation enthalpy (kcal/mol)
[CH2-]S(=O)C1CCCC1: C, 375.0
CS(=O)[C-]1CCCC1: C, 379.6